Molecules relaxed and distorted: calculated positions (Å); atoms in the order of the SMILES, hydrogens last

## C/N=C/C=C\C(C)(C)C

9.389 eV higher:
atom x y z
C1 0.174 -0.052 4.106
N2 1.096 0.142 2.965
C3 0.840 0.280 1.634
C4 1.446 0.201 0.488
C5 1.083 0.101 -0.658
C6 -0.092 0.150 -1.351
C7 0.037 -0.086 -2.969
C8 -1.002 0.943 -0.953
C9 -0.785 -1.548 -0.885
H10 0.547 -0.779 4.658
H11 -0.888 -0.111 3.641
H12 0.228 1.129 4.573
H13 -0.357 -0.082 1.403
H14 2.655 0.468 0.712
H15 2.085 0.311 -1.530
H16 0.704 0.946 -3.385
H17 0.870 -0.713 -3.277
H18 -0.893 -0.263 -3.519
H19 -1.338 1.037 0.019
H20 -2.128 0.911 -1.498
H21 -0.841 2.060 -1.163
H22 -0.030 -2.112 -1.279
H23 -1.709 -1.658 -1.513
H24 -1.040 -1.509 0.037

Relaxed:
atom x y z
C1 0.151 0.106 3.964
N2 1.100 0.211 2.876
C3 0.633 0.113 1.693
C4 1.526 0.208 0.545
C5 1.202 0.138 -0.756
C6 -0.155 -0.050 -1.409
C7 0.050 -0.041 -2.926
C8 -1.106 1.095 -1.049
C9 -0.775 -1.395 -1.018
H10 0.449 -0.716 4.614
H11 -0.878 -0.059 3.628
H12 0.192 1.018 4.559
H13 -0.435 -0.044 1.526
H14 2.566 0.352 0.814
H15 2.031 0.232 -1.451
H16 0.469 0.911 -3.255
H17 0.730 -0.837 -3.231
H18 -0.900 -0.189 -3.440
H19 -1.333 1.122 0.013
H20 -2.046 0.979 -1.593
H21 -0.671 2.056 -1.324
H22 -0.112 -2.217 -1.286
H23 -1.721 -1.534 -1.544
H24 -0.970 -1.460 0.051

## COCC(=O)S

Relaxed:
atom x y z
C1 1.691 0.212 0.261
O2 0.681 -0.627 0.792
C3 -0.558 0.017 0.876
C4 -1.336 0.008 -0.431
O5 -2.269 0.737 -0.639
S6 -0.760 -1.231 -1.579
H7 2.602 -0.376 0.225
H8 1.842 1.083 0.904
H9 1.442 0.549 -0.748
H10 -1.163 -0.520 1.606
H11 -0.466 1.058 1.200
H12 -1.706 -0.909 -2.469

1.259 eV higher:
atom x y z
C1 1.656 0.266 0.283
O2 0.587 -0.665 0.735
C3 -0.585 0.027 0.894
C4 -1.367 0.038 -0.434
O5 -2.264 0.685 -0.567
S6 -0.821 -1.296 -1.617
H7 2.630 -0.346 0.171
H8 1.945 1.039 0.926
H9 1.450 0.483 -0.677
H10 -1.222 -0.570 1.644
H11 -0.425 1.045 1.160
H12 -1.684 -0.938 -2.410